Distorted molecules: computed positions (Å), displacements from the relaxed shape (Å), forces (kcal/mol/Å, ±0.2) and work on the way back, half of force times distance (kcal/mol); atoms in the order of the SMILES, hydrogens last

CN(CS(C)(=O)=O)N=O

C1: at (1.083, 1.639, 1.155); moved by (0.000, 0.000, 0.000); force (3.8, 1.6, 3.8); work (0.0)
N2: at (0.978, 0.722, 0.037); moved by (0.000, 0.000, 0.000); force (27.5, -32.6, -22.4); work (0.0)
C3: at (-0.197, 0.673, -0.785); moved by (0.000, 0.000, 0.000); force (-3.9, 2.1, -3.4); work (0.0)
S4: at (-1.483, -0.391, -0.117); moved by (0.000, 0.000, 0.000); force (-2.0, -6.2, 1.1); work (0.0)
C5: at (-0.798, -2.012, -0.201); moved by (0.000, 0.000, 0.000); force (-0.6, 0.2, -0.2); work (0.0)
O6: at (-2.586, -0.301, -1.024); moved by (0.000, 0.000, 0.000); force (2.1, 1.8, 0.7); work (0.0)
O7: at (-1.648, -0.043, 1.265); moved by (0.000, 0.000, 0.000); force (0.7, 1.7, -0.4); work (0.0)
N8: at (2.040, -0.043, -0.222); moved by (0.000, 0.000, 0.000); force (-33.5, -68.5, -92.6); work (0.0)
O9: at (1.875, -0.978, -1.341); moved by (-0.028, -0.156, -0.187); force (4.4, 101.7, 113.9); work (18.6)
H10: at (1.003, 2.668, 0.804); moved by (0.000, 0.000, 0.000); force (-0.3, -1.3, -1.3); work (0.0)
H11: at (0.295, 1.434, 1.874); moved by (0.000, 0.000, 0.000); force (-1.0, -1.0, -1.0); work (0.0)
H12: at (2.056, 1.482, 1.608); moved by (0.000, 0.000, 0.000); force (0.0, 0.2, 0.1); work (0.0)
H13: at (-0.664, 1.656, -0.833); moved by (0.000, 0.000, 0.000); force (0.0, 0.3, 1.2); work (0.0)
H14: at (0.062, 0.314, -1.778); moved by (0.000, 0.000, 0.000); force (2.3, -1.1, 0.6); work (0.0)
H15: at (-0.563, -2.246, -1.235); moved by (0.000, 0.000, 0.000); force (0.5, 0.4, 0.4); work (0.0)
H16: at (-1.573, -2.671, 0.184); moved by (0.000, 0.000, 0.000); force (-0.4, 0.6, 0.2); work (0.0)
H17: at (0.090, -2.058, 0.422); moved by (0.000, 0.000, 0.000); force (0.5, 0.0, -0.7); work (0.0)

Sum of the work: 18.6 kcal/mol. Energy above the relaxed shape: 25.1 kcal/mol

OCC/C=C/[C@H]1C[C@H]1Cl

O1: at (-1.156, 2.508, 0.453); moved by (0.000, 0.000, 0.000); force (-0.4, 0.4, -0.1); work (0.0)
C2: at (-0.965, 2.076, 1.785); moved by (0.000, 0.000, 0.000); force (0.0, 0.6, 1.0); work (0.0)
C3: at (-1.051, 0.558, 1.913); moved by (0.000, 0.000, 0.000); force (0.3, -0.3, 0.6); work (0.0)
C4: at (0.064, -0.101, 1.164); moved by (0.000, 0.000, 0.000); force (-3.4, 1.2, 0.9); work (0.0)
C5: at (-0.069, -0.615, -0.062); moved by (0.000, 0.000, 0.000); force (27.9, -7.0, 3.2); work (0.0)
C6: at (1.120, -1.194, -0.794); moved by (0.073, -0.010, 0.044); force (-126.6, 17.8, -75.7); work (6.4)
C7: at (0.759, -2.179, -1.943); moved by (0.000, 0.000, 0.000); force (16.0, 9.6, 12.6); work (0.0)
C8: at (1.229, -0.808, -2.287); moved by (0.000, 0.000, 0.000); force (9.3, -8.4, 16.4); work (0.0)
Cl9: at (0.123, 0.329, -3.032); moved by (0.000, 0.000, 0.000); force (1.1, -0.4, 4.0); work (0.0)
H10: at (-0.558, 2.005, -0.108); moved by (0.000, 0.000, 0.000); force (0.4, -0.4, -0.2); work (0.0)
H11: at (-1.754, 2.546, 2.369); moved by (0.000, 0.000, 0.000); force (0.2, -0.1, -0.2); work (0.0)
H12: at (-0.003, 2.428, 2.175); moved by (0.000, 0.000, 0.000); force (-0.2, -0.1, -0.2); work (0.0)
H13: at (-1.012, 0.290, 2.971); moved by (0.000, 0.000, 0.000); force (-0.2, 0.2, -0.2); work (0.0)
H14: at (-2.014, 0.232, 1.518); moved by (0.000, 0.000, 0.000); force (0.0, 0.0, 0.1); work (0.0)
H15: at (1.046, -0.091, 1.628); moved by (0.000, 0.000, 0.000); force (-0.6, 0.2, 0.0); work (0.0)
H16: at (-1.046, -0.614, -0.533); moved by (0.000, 0.000, 0.000); force (3.7, -2.2, -3.2); work (0.0)
H17: at (1.971, -1.314, -0.291); moved by (0.000, 0.000, 0.000); force (74.0, -10.7, 43.1); work (0.0)
H18: at (-0.283, -2.392, -2.129); moved by (0.000, 0.000, 0.000); force (-0.5, 0.7, 5.2); work (0.0)
H19: at (1.440, -3.001, -2.099); moved by (0.000, 0.000, 0.000); force (-0.4, -0.3, -3.9); work (0.0)
H20: at (2.234, -0.675, -2.654); moved by (0.000, 0.000, 0.000); force (-0.6, -0.9, -3.4); work (0.0)

Sum of the work: 6.4 kcal/mol. Energy above the relaxed shape: 6.1 kcal/mol

CC(=O)C[C@H](O)Cc1ccc(C(F)(F)F)cc1

C1: at (2.132, -3.486, -0.429); moved by (-0.017, 0.010, -0.037); force (4.5, -0.3, 37.8); work (0.7)
C2: at (0.825, -3.177, 0.310); moved by (-0.010, 0.009, 0.039); force (14.0, -2.8, -48.4); work (1.0)
O3: at (0.418, -3.855, 1.220); moved by (-0.014, -0.023, 0.001); force (-3.4, -3.2, 15.1); work (-0.1)
C4: at (0.045, -2.043, -0.301); moved by (0.007, -0.006, 0.001); force (-8.5, 16.8, 8.9); work (0.1)
C5: at (-1.216, -1.707, 0.524); moved by (-0.026, -0.010, -0.003); force (15.4, -2.1, -24.8); work (0.2)
O6: at (-2.122, -2.797, 0.541); moved by (-0.034, -0.008, -0.034); force (45.9, -45.6, 38.8); work (1.3)
C7: at (-1.954, -0.535, -0.058); moved by (0.016, -0.013, -0.007); force (-10.7, 8.6, -23.0); work (0.1)
C8: at (-1.177, 0.755, -0.052); moved by (-0.003, 0.003, 0.009); force (6.9, -6.1, -16.0); work (0.1)
C9: at (-0.917, 1.409, 1.133); moved by (-0.018, -0.007, -0.005); force (39.0, 42.4, -4.0); work (0.5)
C10: at (-0.074, 2.584, 1.151); moved by (0.052, 0.018, -0.003); force (-47.2, -44.5, 7.1); work (1.6)
C11: at (0.384, 3.063, -0.054); moved by (0.002, -0.010, -0.015); force (11.1, 31.2, 21.1); work (0.3)
C12: at (1.158, 4.353, -0.013); moved by (-0.029, 0.016, -0.003); force (32.2, -14.6, 2.1); work (0.6)
F13: at (1.915, 4.502, -1.123); moved by (0.004, 0.002, -0.001); force (-5.1, 1.5, 11.4); work (0.0)
F14: at (2.023, 4.349, 1.062); moved by (-0.011, -0.012, 0.035); force (-19.8, 5.9, -23.5); work (0.3)
F15: at (0.398, 5.432, 0.084); moved by (-0.007, 0.012, -0.025); force (-2.4, 2.9, 4.2); work (0.0)
C16: at (0.101, 2.450, -1.248); moved by (-0.010, 0.015, -0.007); force (3.5, -15.2, -20.3); work (0.1)
C17: at (-0.638, 1.279, -1.248); moved by (0.026, 0.000, -0.003); force (-13.0, -5.4, 5.5); work (0.2)
H18: at (2.820, -2.643, -0.322); moved by (0.006, -0.007, -0.010); force (-3.2, 0.6, -4.0); work (0.0)
H19: at (1.993, -3.705, -1.467); moved by (0.002, -0.021, -0.013); force (-7.4, 1.5, -13.6); work (-0.1)
H20: at (2.597, -4.340, 0.053); moved by (-0.010, 0.022, -0.022); force (0.7, -2.8, -0.5); work (0.0)
H21: at (-0.257, -2.261, -1.334); moved by (0.012, 0.054, -0.018); force (3.3, -7.9, 4.8); work (0.2)
H22: at (0.735, -1.176, -0.401); moved by (0.037, -0.005, 0.001); force (-10.1, -7.4, 5.7); work (0.2)
H23: at (-0.883, -1.445, 1.512); moved by (-0.021, -0.006, -0.029); force (1.2, 0.5, 16.9); work (0.3)
H24: at (-1.571, -3.525, 1.051); moved by (0.041, -0.025, 0.035); force (-39.8, 43.9, -34.7); work (2.0)
H25: at (-2.842, -0.416, 0.547); moved by (0.028, -0.013, -0.006); force (-9.2, 1.5, 0.2); work (0.1)
H26: at (-2.271, -0.775, -1.106); moved by (0.019, 0.007, -0.044); force (3.9, 2.6, 19.6); work (0.4)
H27: at (-1.280, 1.043, 2.061); moved by (0.016, 0.018, -0.004); force (-8.3, -6.7, 13.4); work (0.2)
H28: at (0.055, 3.075, 2.109); moved by (-0.028, 0.005, 0.022); force (7.7, 2.0, -7.3); work (0.2)
H29: at (0.524, 2.830, -2.175); moved by (0.021, -0.003, -0.011); force (-4.4, 0.3, 4.8); work (0.1)
H30: at (-0.867, 0.770, -2.181); moved by (0.006, -0.012, 0.002); force (3.1, 2.2, 2.7); work (0.0)

Sum of the work: 10.5 kcal/mol. Energy above the relaxed shape: 10.8 kcal/mol

C=CO[C@H](S)/C=C\OC(F)(F)F

C1: at (0.857, -0.273, -3.160); moved by (0.180, -0.029, -0.074); force (-69.1, -35.3, 89.0); work (9.0)
C2: at (-0.177, -1.155, -2.680); moved by (0.006, 0.002, -0.045); force (34.4, 25.0, -20.3); work (-0.6)
O3: at (-0.539, -1.466, -1.353); moved by (-0.069, 0.018, -0.005); force (59.3, 31.0, -42.3); work (1.7)
C4: at (0.366, -0.765, -0.362); moved by (0.120, 0.040, -0.023); force (-78.7, -114.4, 45.3); work (7.5)
S5: at (1.988, -1.527, -0.018); moved by (0.072, -0.031, 0.051); force (-13.6, 30.1, -52.0); work (2.3)
C6: at (-0.491, -1.111, 0.918); moved by (0.021, -0.116, -0.012); force (38.9, 119.5, 11.9); work (6.6)
C7: at (-0.564, -0.005, 1.756); moved by (0.148, 0.034, -0.070); force (-99.0, -84.5, 85.1); work (11.7)
O8: at (-0.068, 1.246, 1.636); moved by (0.131, 0.018, 0.023); force (38.1, 27.6, 9.5); work (-2.9)
C9: at (-0.309, 2.165, 2.679); moved by (0.250, 0.005, 0.158); force (-182.2, 54.4, -340.6); work (49.5)
F10: at (-0.205, 1.800, 3.750); moved by (-0.043, -0.039, -0.002); force (64.5, -51.5, 242.8); work (0.6)
F11: at (-0.019, 3.374, 2.188); moved by (-0.023, 0.075, 0.012); force (34.1, -31.4, 44.0); work (1.3)
F12: at (-1.906, 2.299, 2.502); moved by (-0.026, -0.029, -0.067); force (57.3, -4.7, 18.7); work (1.3)
H13: at (0.876, -0.187, -4.222); moved by (0.116, -0.077, -0.070); force (9.1, 8.4, -8.8); work (-0.5)
H14: at (1.352, 0.434, -2.390); moved by (0.065, 0.055, 0.061); force (-12.8, -29.3, -43.7); work (2.6)
H15: at (-0.819, -1.724, -3.420); moved by (-0.042, 0.037, -0.114); force (21.1, 15.4, 25.7); work (1.6)
H16: at (0.271, 0.245, -0.596); moved by (-0.061, -0.007, -0.010); force (13.9, 39.2, -4.2); work (0.5)
H17: at (2.324, -1.084, -1.285); moved by (-0.060, 0.147, 0.009); force (13.8, -15.9, 20.7); work (1.5)
H18: at (-1.036, -2.016, 1.166); moved by (-0.131, -0.035, 0.037); force (8.8, 4.8, -9.4); work (0.8)
H19: at (-1.379, -0.141, 2.778); moved by (-0.129, 0.043, 0.028); force (62.0, 11.6, -71.3); work (4.7)

Sum of the work: 99.4 kcal/mol. Energy above the relaxed shape: 104.9 kcal/mol